Reaction energies (computed, gas phase, 298.15 K, ±0.5 to 1 kcal/mol):

reaction                                                                                 type                                             heat of reaction (kcal/mol)  Gibbs energy of reaction (kcal/mol)
C#CCNC(=O)NCCc1ccccc1 + O = C#CCN + O=C(O)NCCc1ccccc1                                    hydrolysis of the C(=O)-N bond                   2.4                          0.6
C#CCNC(=O)NCCc1ccccc1 + ClCl = C#CC(Cl)NC(=O)NCCc1ccccc1 + Cl                            chlorination of a saturated carbon               -28.0                        -27.2
C#CCNC(=O)NCCc1ccccc1 + ClCl = C#CCNC(=O)NCCc1cccc(Cl)c1 + Cl                            chlorination of the aromatic ring                -29.4                        -28.5
C#CCNC(=O)NCCc1ccccc1 + ClCl = C#CCNC(=O)NCCc1ccccc1Cl + Cl                              chlorination of the aromatic ring                -28.8                        -28.4
CC(C)OC(=O)CC1CO1 + ClCl = CC(C)OC(=O)CC1(Cl)CO1 + Cl                                    chlorination of a saturated carbon               -31.1                        -29.9
CC(C)OC(=O)CC1CO1 + O = CC(C)O + O=C(O)CC1CO1                                            hydrolysis of the C(=O)-O bond                   4.7                          3.0
CC(C)OC(=O)CC1CO1 + O = CC(C)OC(=O)CC(O)CO                                               opening of the epoxide with water                -26.1                        -14.7
CC(C)OC(=O)CC1CO1 + C = CC(=O)OC(C)C + CC1CO1                                            exchange of groups with methane                  1.3                          -1.2
Cc1cc2ccc(-c3ccccc3)cc2o1 + O[N+](=O)[O-] = Cc1cc2ccc(-c3cccc([N+](=O)[O-])c3)cc2o1 + O  nitration of the aromatic ring with nitric acid  -30.8                        -29.2
Cc1cc2ccc(-c3ccccc3)cc2o1 + ClCl = ClCc1cc2ccc(-c3ccccc3)cc2o1 + Cl                      chlorination of a saturated carbon               -25.1                        -24.4
Cc1cc2ccc(-c3ccccc3)cc2o1 + O[N+](=O)[O-] = Cc1oc2cc(-c3ccccc3)ccc2c1[N+](=O)[O-] + O    nitration of the aromatic ring with nitric acid  -28.5                        -27.2
Cc1cc2ccc(-c3ccccc3)cc2o1 + ClCl = Cc1cc2ccc(-c3ccccc3Cl)cc2o1 + Cl                      chlorination of the aromatic ring                -27.7                        -27.0
CC(=O)OOCF + C = CC + O=COOCF                                                            exchange of groups with methane                  10.0                         9.8
CC(=O)OOCF + ClCl = O=C(CCl)OOCF + Cl                                                    chlorination of a saturated carbon               -21.7                        -20.8
CC(=O)OOCF + [H][H] = CC(=O)O + OCF                                                      reduction of the peroxide with hydrogen          -76.9                        -80.3
CC(=O)OOCF + ClCl = CC(=O)OOC(F)Cl + Cl                                                  chlorination of a saturated carbon               -28.2                        -27.5